Computed isomers (isolated molecules, 298.15 K, machine-learned potential, ±0.4 kcal/mol)

C5H8N4O2

isomer	relative enthalpy (kcal/mol)
OCCc1n[nH]c(/C=N\O)n1	0.0
N#C[C@@H]1N[C@]2(O)NNC[C@@H]2O1	0.7
COCn1cc(/C=N\O)nn1	32.5
CN(C)c1c[nH]c([N+](=O)[O-])n1	35.1

C13H16N2

isomer	relative enthalpy (kcal/mol)
CN(C)[C@H]1C=C[C@@H](c2ccncc2)C=C1	0.0
CN(C)[C@H]1C=C[C@H](c2ccncc2)C=C1	0.1